Electron affinities of radicals, computed (isolated molecules, 298.15 K, ±0.5 kcal/mol)

| radical | anion | electron affinity (kcal/mol) |
| --- | --- | --- |
| [CH2]S(=O)(=O)c1cc(N(C)C)n[nH]1 | [CH2-]S(=O)(=O)c1cc(N(C)C)n[nH]1 | 60.3 |
| CN(C)C1=N[N]C(S(C)(=O)=O)=C1 | CN(C)c1cc(S(C)(=O)=O)[n-]n1 | 66.7 |